Calculated electron affinities of radicals (gas phase, 298.15 K, from a machine-learned potential, ±0.5 kcal/mol)

radical: anion, electron affinity (kcal/mol)
- CC(=O)[CH]Bc1cccs1: CC(=O)[CH-]Bc1cccs1, 68.5
- CC(=O)[CH]BCCl: CC(=O)[CH-]BCCl, 69.3